# Enthalpies of homolysis, calculated (isolated molecules, 298.15 K, ±0.5 kcal/mol)

## CC(=O)NCOC=O

{"bond": "C-O", "radicals_formed": "[CH2]NC(C)=O + [O]C=O", "enthalpy_of_homolysis_kcal_per_mol": 88.6}
{"bond": "C-C", "radicals_formed": "methyl radical, [CH3] + O=[C]NCOC=O", "enthalpy_of_homolysis_kcal_per_mol": 89.4}
{"bond": "C-H", "radicals_formed": "CC(=O)N[CH]OC=O + hydrogen atom, [H]", "enthalpy_of_homolysis_kcal_per_mol": 98.1}
{"bond": "C-N", "radicals_formed": "acetyl radical, C[C]=O + [NH]COC=O", "enthalpy_of_homolysis_kcal_per_mol": 98.3}
{"bond": "C-H", "radicals_formed": "[CH2]C(=O)NCOC=O + hydrogen atom, [H]", "enthalpy_of_homolysis_kcal_per_mol": 98.4}
{"bond": "C-N", "radicals_formed": "CC([NH])=O + [CH2]OC=O", "enthalpy_of_homolysis_kcal_per_mol": 98.7}
{"bond": "C-H", "radicals_formed": "CC(=O)NCO[C]=O + hydrogen atom, [H]", "enthalpy_of_homolysis_kcal_per_mol": 99.4}
{"bond": "C-O", "radicals_formed": "CC(=O)NC[O] + formyl radical, [CH]=O", "enthalpy_of_homolysis_kcal_per_mol": 100.5}
{"bond": "N-H", "radicals_formed": "CC(=O)[N]COC=O + hydrogen atom, [H]", "enthalpy_of_homolysis_kcal_per_mol": 110.5}

## CC(C)(C)COC=O

{"bond": "C-C", "radicals_formed": "tert-butyl radical, C[C](C)C + [CH2]OC=O", "enthalpy_of_homolysis_kcal_per_mol": 87.8}
{"bond": "C-C", "radicals_formed": "methyl radical, [CH3] + C[C](C)COC=O", "enthalpy_of_homolysis_kcal_per_mol": 88.1}
{"bond": "C-O", "radicals_formed": "[CH2]C(C)(C)C + [O]C=O", "enthalpy_of_homolysis_kcal_per_mol": 93.2}
{"bond": "C-H", "radicals_formed": "CC(C)(C)CO[C]=O + hydrogen atom, [H]", "enthalpy_of_homolysis_kcal_per_mol": 98.8}
{"bond": "C-H", "radicals_formed": "CC(C)(C)[CH]OC=O + hydrogen atom, [H]", "enthalpy_of_homolysis_kcal_per_mol": 99.0}
{"bond": "C-O", "radicals_formed": "CC(C)(C)C[O] + formyl radical, [CH]=O", "enthalpy_of_homolysis_kcal_per_mol": 99.4}
{"bond": "C-H", "radicals_formed": "[CH2]C(C)(C)COC=O + hydrogen atom, [H]", "enthalpy_of_homolysis_kcal_per_mol": 103.0}

## CC(C)COC=O

{"bond": "C-C", "radicals_formed": "isopropyl radical, C[CH]C + [CH2]OC=O", "enthalpy_of_homolysis_kcal_per_mol": 88.6}
{"bond": "C-C", "radicals_formed": "methyl radical, [CH3] + C[CH]COC=O", "enthalpy_of_homolysis_kcal_per_mol": 89.2}
{"bond": "C-O", "radicals_formed": "[CH2]C(C)C + [O]C=O", "enthalpy_of_homolysis_kcal_per_mol": 92.6}
{"bond": "C-H", "radicals_formed": "C[C](C)COC=O + hydrogen atom, [H]", "enthalpy_of_homolysis_kcal_per_mol": 97.5}
{"bond": "C-H", "radicals_formed": "CC(C)[CH]OC=O + hydrogen atom, [H]", "enthalpy_of_homolysis_kcal_per_mol": 98.6}
{"bond": "C-H", "radicals_formed": "CC(C)CO[C]=O + hydrogen atom, [H]", "enthalpy_of_homolysis_kcal_per_mol": 98.8}
{"bond": "C-O", "radicals_formed": "CC(C)C[O] + formyl radical, [CH]=O", "enthalpy_of_homolysis_kcal_per_mol": 99.9}
{"bond": "C-H", "radicals_formed": "[CH2]C(C)COC=O + hydrogen atom, [H]", "enthalpy_of_homolysis_kcal_per_mol": 102.0}